## Conformers, calculated (isolated molecules, atoms numbered as in the SMILES, hydrogens last, ±0.4 kJ/mol)

### CN[C@]1(SC)CCCc2nsnc2[C@@H](CO)[C@]1(F)C=O

conformer: shape, relative energy (kJ/mol)
- 1: C1-N2-C3-S4 54°; N2-C3-S4-C5 46°; C13-C14-C15-O16 177°; C14-C15-O16-H37 66°; C14-C17-C19-O20 -48°, 0.0
- 2: C1-N2-C3-S4 66°; N2-C3-S4-C5 -161°; C13-C14-C15-O16 -53°; C14-C15-O16-H37 73°; C14-C17-C19-O20 -65°; hydrogen bond N2-H···O20 2.08 Å; hydrogen bond O16-H···N12 2.24 Å, 16.1
- 3: C1-N2-C3-S4 -63°; N2-C3-S4-C5 -50°; C13-C14-C15-O16 176°; C14-C15-O16-H37 69°; C14-C17-C19-O20 -57°, 16.7
- 4: C1-N2-C3-S4 98°; N2-C3-S4-C5 -59°; C13-C14-C15-O16 -58°; C14-C15-O16-H37 77°; C14-C17-C19-O20 -51°, 24.7
- 5: C1-N2-C3-S4 66°; N2-C3-S4-C5 -161°; C13-C14-C15-O16 -61°; C14-C15-O16-H37 172°; C14-C17-C19-O20 -66°; hydrogen bond N2-H···O20 2.09 Å, 27.2

### CN[C@]1(SC)CCCc2nsnc2[C@@H](CO)[C@@]1(F)C=O

- 1: C1-N2-C3-S4 66°; N2-C3-S4-C5 -145°; C13-C14-C15-O16 71°; C14-C15-O16-H37 -68°; C14-C17-C19-O20 66°; hydrogen bond O16-H···N12 2.03 Å, 0.0
- 2: C1-N2-C3-S4 -46°; N2-C3-S4-C5 -54°; C13-C14-C15-O16 72°; C14-C15-O16-H37 -66°; C14-C17-C19-O20 62°; hydrogen bond O16-H···N12 2.10 Å, 1.3
- 3: C1-N2-C3-S4 -53°; N2-C3-S4-C5 -164°; C13-C14-C15-O16 71°; C14-C15-O16-H37 -66°; C14-C17-C19-O20 66°; hydrogen bond O16-H···N12 2.09 Å, 9.7
- 4: C1-N2-C3-S4 72°; N2-C3-S4-C5 56°; C13-C14-C15-O16 -61°; C14-C15-O16-H37 150°; C14-C17-C19-O20 -103°, 35.4

### O=C(Nc1cc[nH]n1)N(c1cncc(B(O)O)c1)C(F)(F)F

- 1: O1-C2-N3-C4 3°; C2-N3-C4-C5 -3°; O1-C2-N9-C10 -155°; C2-N9-C10-C11 -114°; C13-C14-B15-O16 179°, 0.0
- 2: O1-C2-N3-C4 -2°; C2-N3-C4-C5 -1°; O1-C2-N9-C10 154°; C2-N9-C10-C11 -65°; C13-C14-B15-O16 1°, 0.3
- 3: O1-C2-N3-C4 2°; C2-N3-C4-C5 -2°; O1-C2-N9-C10 -155°; C2-N9-C10-C11 -112°; C13-C14-B15-O16 2°, 1.1
- 4: O1-C2-N3-C4 0°; C2-N3-C4-C5 -2°; O1-C2-N9-C10 -172°; C2-N9-C10-C11 83°; C13-C14-B15-O16 -1°, 6.1
- 5: O1-C2-N3-C4 -2°; C2-N3-C4-C5 0°; O1-C2-N9-C10 6°; C2-N9-C10-C11 -100°; C13-C14-B15-O16 -179°, 9.5

### COC(=O)[C@H]1NC(=O)[C@@H]1C1CC1

- 1: C1-O2-C3-O4 0°; O2-C3-C5-N6 180°; C7-C9-C10-C11 -30°, 0.0
- 2: C1-O2-C3-O4 1°; O2-C3-C5-N6 -3°; C7-C9-C10-C11 -28°, 3.5
- 3: C1-O2-C3-O4 0°; O2-C3-C5-N6 180°; C7-C9-C10-C11 166°, 3.8
- 4: C1-O2-C3-O4 1°; O2-C3-C5-N6 18°; C7-C9-C10-C11 100°, 7.8